A distorted molecule: calculated positions (Å), displacements from the relaxed shape (Å), forces (meV/Å, ±9) and work on the way back, half of force times distance (meV); atoms in the order of the SMILES, hydrogens last

**CN(C)CO/C=C\C(=O)O**

C1: at (2.115, 0.225, -0.791); moved by (-0.064, -0.013, -0.013); force (8133, 2410, -7567); work (227)
N2: at (1.615, 0.303, 0.354); moved by (-0.073, -0.023, -0.234); force (-3320, -40, 12533); work (1345)
C3: at (1.295, -0.998, 1.096); moved by (-0.120, -0.013, -0.058); force (10504, 5756, 2323); work (735)
C4: at (0.684, 1.297, 0.613); moved by (0.036, 0.036, -0.143); force (-4556, -12257, 2598); work (488)
O5: at (-0.557, 0.987, -0.273); moved by (0.014, 0.025, -0.278); force (-620, -151, 5650); work (792)
C6: at (-1.460, 0.246, 0.781); moved by (0.050, 0.025, 0.144); force (-1797, -1104, -12483); work (958)
C7: at (-2.409, -0.459, 0.046); moved by (0.069, -0.020, 0.054); force (-1508, -737, 5127); work (-94)
C8: at (-2.686, -0.490, -1.320); moved by (-0.040, 0.058, 0.154); force (-591, -2668, -10161); work (848)
O9: at (-3.477, -1.250, -2.007); moved by (0.051, -0.048, -0.039); force (1212, 1915, 4685); work (106)
O10: at (-1.878, 0.148, -2.315); moved by (-0.121, 0.044, -0.066); force (267, 1162, 4658); work (144)
H11: at (1.334, -0.134, -1.335); moved by (-0.123, 0.095, 0.122); force (-1034, -1505, -3862); work (243)
H12: at (3.157, -0.332, -0.729); moved by (0.065, 0.022, 0.061); force (-2227, 487, -843); work (93)
H13: at (2.494, 1.381, -1.199); moved by (0.084, 0.146, -0.052); force (-1277, -3077, 850); work (300)
H14: at (2.271, -1.758, 1.058); moved by (-0.064, -0.192, -0.104); force (-1562, 2439, 418); work (206)
H15: at (0.759, -1.610, 0.705); moved by (0.098, -0.066, 0.116); force (-7792, -6366, -4899); work (456)
H16: at (1.117, -0.736, 2.097); moved by (0.044, 0.139, -0.086); force (-466, -6, 1174); work (61)
H17: at (0.971, 2.131, 0.562); moved by (0.016, -0.099, 0.187); force (4126, 12074, -2663); work (814)
H18: at (0.454, 1.297, 1.747); moved by (0.082, -0.033, -0.061); force (-373, -582, -1701); work (-46)
H19: at (-1.266, 0.502, 1.680); moved by (0.184, 0.282, -0.041); force (938, 1050, 6023); work (-111)
H20: at (-3.269, -1.130, 0.480); moved by (-0.055, -0.162, -0.097); force (1984, 1474, 48); work (176)
H21: at (-1.319, 0.686, -1.669); moved by (-0.186, 0.105, 0.014); force (-42, -274, -1905); work (24)

Sum of the work: 7765 meV. Energy above the relaxed shape: 7894 meV